**Bond lengths and angles (calculated, gas phase, atoms numbered as in the SMILES, hydrogens last)**

**CC(=O)C[C@@](O)(C#N)CCCO**

bond: length (Å)
- C1-C2: 1.500
- C2=O3: 1.215
- C2-C4: 1.516
- C4-C5: 1.532
- C5-O6: 1.414
- C5-C7: 1.486
- C7#N8: 1.156
- C5-C9: 1.530
- C9-C10: 1.527
- C10-C11: 1.524
- C11-O12: 1.416

angle: value (degrees)
- C1-C2-O3: 121.9
- C1-C2-C4: 116.5
- O3-C2-C4: 121.5
- C2-C4-C5: 114.2
- C4-C5-O6: 110.5
- C4-C5-C7: 108.2
- C4-C5-C9: 110.1
- O6-C5-C7: 110.3
- O6-C5-C9: 107.9
- C7-C5-C9: 109.8
- C5-C7-N8: 177.9
- C5-C9-C10: 116.4
- C9-C10-C11: 115.0
- C10-C11-O12: 112.6

**CC(=O)C[C@@](O)(C#N)CCF**

bond: length (Å)
- C1-C2: 1.499
- C2=O3: 1.216
- C2-C4: 1.515
- C4-C5: 1.533
- C5-O6: 1.406
- C5-C7: 1.489
- C7#N8: 1.157
- C5-C9: 1.531
- C9-C10: 1.509
- C10-F11: 1.395

angle: value (degrees)
- C1-C2-O3: 121.9
- C1-C2-C4: 116.6
- O3-C2-C4: 121.4
- C2-C4-C5: 113.3
- C4-C5-O6: 111.6
- C4-C5-C7: 107.8
- C4-C5-C9: 112.8
- O6-C5-C7: 110.4
- O6-C5-C9: 106.9
- C7-C5-C9: 107.3
- C5-C7-N8: 177.8
- C5-C9-C10: 114.1
- C9-C10-F11: 110.5

**CC(=O)C[C@@](O)(C#N)CS**

bond: length (Å)
- C1-C2: 1.499
- C2=O3: 1.215
- C2-C4: 1.515
- C4-C5: 1.528
- C5-O6: 1.406
- C5-C7: 1.487
- C7#N8: 1.157
- C5-C9: 1.531
- C9-S10: 1.805

angle: value (degrees)
- C1-C2-O3: 122.0
- C1-C2-C4: 116.5
- O3-C2-C4: 121.5
- C2-C4-C5: 113.4
- C4-C5-O6: 111.6
- C4-C5-C7: 109.0
- C4-C5-C9: 111.9
- O6-C5-C7: 110.6
- O6-C5-C9: 105.2
- C7-C5-C9: 108.5
- C5-C7-N8: 177.8
- C5-C9-S10: 115.5